## Computed reaction thermochemistry (isolated molecules, 298.15 K, from a machine-learned potential, ±3 kJ/mol)

reaction: type, heat of reaction (kJ/mol), Gibbs energy of reaction (kJ/mol), log10 K
- C=CC(NC=CC)[Si](C)(C)C + [H][H] = CC=CNC(CC)[Si](C)(C)C: hydrogenation of the C=C bond, -118, -81, 14.1
- C=CC(NC=CC)[Si](C)(C)C + Br = CC=CNC(C(C)Br)[Si](C)(C)C: addition of hydrogen bromide to the C=C bond, -76, -28, 4.8
- C=CC(NC=CC)[Si](C)(C)C + BrBr = CC=CNC(C(Br)CBr)[Si](C)(C)C: addition of bromine to the C=C bond, -126, -73, 12.8
- C=CC(NC=CC)[Si](C)(C)C + C = C=CNC(C=C)[Si](C)(C)C + CC: exchange of groups with methane, 15, 14, -2.4
- C=CC(NC=CC)[Si](C)(C)C + O = CC=CNC(CCO)[Si](C)(C)C: addition of water to the C=C bond, -30, 22, -3.9
- C=CC(NC=CC)[Si](C)(C)C + Cl = CC=CNC(C(C)Cl)[Si](C)(C)C: addition of hydrogen chloride to the C=C bond, -68, -20, 3.6
- C=CC(NC=CC)[Si](C)(C)C + Br = C=CC(NC(Br)CC)[Si](C)(C)C: addition of hydrogen bromide to the C=C bond, -85, -37, 6.6
- C=CC(NC=CC)[Si](C)(C)C + [H][H] = C=CC(NCCC)[Si](C)(C)C: hydrogenation of the C=C bond, -99, -61, 10.6
- C=CC(NC=CC)c1ccco1 + O = C=CC(NC(O)CC)c1ccco1: addition of water to the C=C bond, -51, -2, 0.3
- C=CC(NC=CC)c1ccco1 + Cl = C=CC(NC(Cl)CC)c1ccco1: addition of hydrogen chloride to the C=C bond, -70, -24, 4.2
- C=CC(NC=CC)c1ccco1 + C = C=CCNC=CC + Cc1ccco1: exchange of groups with methane, 12, 0, -0.1
- C=CC(NC=CC)c1ccco1 + ClCl = C=CC(NC=CC)c1occc1Cl + Cl: chlorination of the aromatic ring, -111, -110, 19.3
- C=CC(NC=CC)c1ccco1 + O[N+](=O)[O-] = C=CC(NC=CC)c1ccc([N+](=O)[O-])o1 + O: nitration of the aromatic ring with nitric acid, -109, -102, 17.9
- C=CC(NC=CC)c1ccco1 + Br = CC=CNC(c1ccco1)C(C)Br: addition of hydrogen bromide to the C=C bond, -87, -41, 7.1
- C=CC(NC=CC)c1ccco1 + ClCl = C=CC(Cl)(NC=CC)c1ccco1 + Cl: chlorination of a saturated carbon, -132, -132, 23.1
- C=CC(NC=CC)c1ccco1 + [H][H] = CC=CNC(CC)c1ccco1: hydrogenation of the C=C bond, -132, -96, 16.9
- C=CC(NC=CC1CCC1)C(C)(C)C + Br = CC(C)(C)C(CCBr)NC=CC1CCC1: addition of hydrogen bromide to the C=C bond, -69, -25, 4.4
- C=CC(NC=CC1CCC1)C(C)(C)C + Cl = CC(C)(C)C(CCCl)NC=CC1CCC1: addition of hydrogen chloride to the C=C bond, -61, -17, 3.0
- C=CC(NC=CC1CCC1)C(C)(C)C + C=CC=C = CC(C)(C)C(NC=CC1CCC1)C1CC=CCC1: Diels-Alder reaction with 1,3-butadiene, -148, -84, 14.8
- C=CC(NC=CC1CCC1)C(C)(C)C + ClCl = C=CC(NC=CC1CCC1)C(C)(C)CCl + Cl: chlorination of a saturated carbon, -117, -114, 19.9
- C=CC(NC=CC1CCC1)C(C)(C)C + O = CC(O)C(NC=CC1CCC1)C(C)(C)C: addition of water to the C=C bond, -48, 0, 0.1
- C=CC(NC=CC1CCC1)C(C)(C)C + Br = C=CC(NC(Br)CC1CCC1)C(C)(C)C: addition of hydrogen bromide to the C=C bond, -87, -42, 7.3
- C=CC(NC=CC1CCC1)C(C)(C)C + O = C=CC(NC(O)CC1CCC1)C(C)(C)C: addition of water to the C=C bond, -50, -1, 0.1
- C=CC(NC=CC1CCC1)C(C)(C)C + C = C=C + CC(NC=CC1CCC1)C(C)(C)C: exchange of groups with methane, 21, 17, -2.9
- C=CC(NC=CC1CO1)OC(C)=O + [H][H] = C=CC(NCCC1CO1)OC(C)=O: hydrogenation of the C=C bond, -96, -57, 9.9
- C=CC(NC=CC1CO1)OC(C)=O + O = C=CC(NC=CC(O)CO)OC(C)=O: opening of the epoxide with water, -87, -40, 7.1
- C=CC(NC=CC1CO1)OC(C)=O + Cl = C=CC(NC(Cl)CC1CO1)OC(C)=O: addition of hydrogen chloride to the C=C bond, -61, -13, 2.3
- C=CC(NC=CC1CO1)OC(C)=O + O = CC(=O)OC(NC=CC1CO1)C(C)O: addition of water to the C=C bond, -53, -5, 1.0
- C=CC(NC=CC1CO1)OC(C)=O + O = C=CC(NCC(O)C1CO1)OC(C)=O: addition of water to the C=C bond, -16, 32, -5.6
- C=CC(NC=CC1CO1)OC(C)=O + Br = CC(=O)OC(NC=CC1CO1)C(C)Br: addition of hydrogen bromide to the C=C bond, -83, -36, 6.4
- C=CC(NC=CC1CO1)OC(C)=O + Br = CC(=O)OC(CCBr)NC=CC1CO1: addition of hydrogen bromide to the C=C bond, -66, -18, 3.2
- C=CC(NC=CC1CO1)OC(C)=O + ClCl = C=CC(NC=CC1OC1Cl)OC(C)=O + Cl: chlorination of a saturated carbon, -128, -124, 21.7